# Bond dissociation enthalpies (computed, gas phase, 298.15 K, ±0.4 kcal/mol)

## CC(C)OS(=O)(=O)O

{"bond": "O-H", "radicals_formed": "CC(C)OS([O])(=O)=O + [H]", "bond_dissociation_enthalpy_kcal_per_mol": 108.7}
{"bond": "C-H", "radicals_formed": "[CH2]C(C)OS(=O)(=O)O + [H]", "bond_dissociation_enthalpy_kcal_per_mol": 103.2}
{"bond": "C-H", "radicals_formed": "C[C](C)OS(=O)(=O)O + [H]", "bond_dissociation_enthalpy_kcal_per_mol": 99.5}
{"bond": "O-S", "radicals_formed": "CC(C)O[S](=O)=O + [OH]", "bond_dissociation_enthalpy_kcal_per_mol": 92.9}
{"bond": "C-O", "radicals_formed": "C[CH]C + [O]S(=O)(=O)O", "bond_dissociation_enthalpy_kcal_per_mol": 92.5}
{"bond": "C-C", "radicals_formed": "[CH3] + C[CH]OS(=O)(=O)O", "bond_dissociation_enthalpy_kcal_per_mol": 91.7}
{"bond": "O-S", "radicals_formed": "CC(C)[O] + O=[S](=O)O", "bond_dissociation_enthalpy_kcal_per_mol": 86.7}

## CC(C)P(=O)(O)O

{"bond": "O-P", "radicals_formed": "CC(C)[P](=O)O + [OH]", "bond_dissociation_enthalpy_kcal_per_mol": 121.0}
{"bond": "O-H", "radicals_formed": "CC(C)P([O])(=O)O + [H]", "bond_dissociation_enthalpy_kcal_per_mol": 114.7}
{"bond": "C-H", "radicals_formed": "[CH2]C(C)P(=O)(O)O + [H]", "bond_dissociation_enthalpy_kcal_per_mol": 101.4}
{"bond": "C-H", "radicals_formed": "C[C](C)P(=O)(O)O + [H]", "bond_dissociation_enthalpy_kcal_per_mol": 96.2}
{"bond": "C-P", "radicals_formed": "C[CH]C + O=[P](O)O", "bond_dissociation_enthalpy_kcal_per_mol": 90.1}
{"bond": "C-C", "radicals_formed": "[CH3] + C[CH]P(=O)(O)O", "bond_dissociation_enthalpy_kcal_per_mol": 87.9}

## CC(C)P(C)(C)=O

{"bond": "C-H", "radicals_formed": "[CH2]P(C)(=O)C(C)C + [H]", "bond_dissociation_enthalpy_kcal_per_mol": 102.8}
{"bond": "C-H", "radicals_formed": "[CH2]C(C)P(C)(C)=O + [H]", "bond_dissociation_enthalpy_kcal_per_mol": 100.7}
{"bond": "C-H", "radicals_formed": "C[C](C)P(C)(C)=O + [H]", "bond_dissociation_enthalpy_kcal_per_mol": 94.8}
{"bond": "C-C", "radicals_formed": "[CH3] + C[CH]P(C)(C)=O", "bond_dissociation_enthalpy_kcal_per_mol": 86.6}
{"bond": "C-P", "radicals_formed": "CC(C)[P](C)=O + [CH3]", "bond_dissociation_enthalpy_kcal_per_mol": 86.1}
{"bond": "C-P", "radicals_formed": "C[CH]C + C[P](C)=O", "bond_dissociation_enthalpy_kcal_per_mol": 82.3}

## CC(C)S

{"bond": "C-H", "radicals_formed": "[CH2]C(C)S + [H]", "bond_dissociation_enthalpy_kcal_per_mol": 100.6}
{"bond": "C-H", "radicals_formed": "C[C](C)S + [H]", "bond_dissociation_enthalpy_kcal_per_mol": 92.8}
{"bond": "S-H", "radicals_formed": "CC(C)[S] + [H]", "bond_dissociation_enthalpy_kcal_per_mol": 87.7}
{"bond": "C-C", "radicals_formed": "[CH3] + C[CH]S", "bond_dissociation_enthalpy_kcal_per_mol": 83.7}
{"bond": "C-S", "radicals_formed": "C[CH]C + [SH]", "bond_dissociation_enthalpy_kcal_per_mol": 73.7}